Bond strengths, calculated (gas phase, 298.15 K, machine-learned potential, ±0.5 kcal/mol):

**CSC(CN)C(=O)O**

bond,radicals formed,bond dissociation enthalpy (kcal/mol)
C-S,[CH3] (methyl radical) + NCC([S])C(=O)O,75.3
C-S,C[S] + NC[CH]C(=O)O,67.8
C-C,CS[CH]C(=O)O + [CH2]N,70.0
C-N,[CH2]C(SC)C(=O)O + [NH2] (amino radical),86.9
C-C,CS[CH]CN + O=[C]O,86.4
C-O,CSC([C]=O)CN + [OH] (hydroxyl radical),110.3
C-H,[CH2]SC(CN)C(=O)O + [H] (hydrogen atom),95.1
C-H,CS[C](CN)C(=O)O + [H] (hydrogen atom),86.8
C-H,CSC([CH]N)C(=O)O + [H] (hydrogen atom),93.0
N-H,CSC(C[NH])C(=O)O + [H] (hydrogen atom),102.0
O-H,CSC(CN)C([O])=O + [H] (hydrogen atom),107.4

**CSC1CCC(C)C1**

bond,radicals formed,bond dissociation enthalpy (kcal/mol)
C-S,[CH3] (methyl radical) + CC1CCC([S])C1,73.6
C-S,C[S] + CC1C[CH]CC1,69.8
C-C,CSC1C[CH]CC1 + [CH3] (methyl radical),86.4
C-H,[CH2]SC1CCC(C)C1 + [H] (hydrogen atom),93.4
C-H,CS[C]1CCC(C)C1 + [H] (hydrogen atom),90.1
C-H,CSC1[CH]CC(C)C1 + [H] (hydrogen atom),95.4
C-H,CSC1C[CH]C(C)C1 + [H] (hydrogen atom),96.7
C-H,CSC1CC[C](C)C1 + [H] (hydrogen atom),94.8
C-H,[CH2]C1CCC(SC)C1 + [H] (hydrogen atom),101.0
C-H,CSC1[CH]C(C)CC1 + [H] (hydrogen atom),96.4

**COC(=O)c1ccc2ccc(C(=O)OC)nc2c1**

bond,radicals formed,bond dissociation enthalpy (kcal/mol)
C-O,[CH3] (methyl radical) + COC(=O)c1ccc2ccc(C([O])=O)cc2n1,88.3
C-O,C[O] (methoxy radical) + COC(=O)c1ccc2ccc([C]=O)cc2n1,100.8
C-C,CO[C]=O + COC(=O)c1ccc2cc[c]cc2n1,107.6
C-C,COC(=O)c1ccc2cc[c]nc2c1 + CO[C]=O,99.2
C-O,COC(=O)c1ccc2ccc([C]=O)nc2c1 + C[O] (methoxy radical),100.6
C-O,COC(=O)c1ccc2ccc(C([O])=O)nc2c1 + [CH3] (methyl radical),87.8
C-H,[CH2]OC(=O)c1ccc2ccc(C(=O)OC)nc2c1 + [H] (hydrogen atom),99.3
C-H,COC(=O)c1[c]cc2ccc(C(=O)OC)nc2c1 + [H] (hydrogen atom),114.5
C-H,COC(=O)c1c[c]c2ccc(C(=O)OC)nc2c1 + [H] (hydrogen atom),113.3
C-H,COC(=O)c1ccc2[c]cc(C(=O)OC)nc2c1 + [H] (hydrogen atom),112.8
C-H,COC(=O)c1ccc2c[c]c(C(=O)OC)nc2c1 + [H] (hydrogen atom),115.0
C-H,[CH2]OC(=O)c1ccc2ccc(C(=O)OC)cc2n1 + [H] (hydrogen atom),99.1
C-H,COC(=O)c1[c]c2nc(C(=O)OC)ccc2cc1 + [H] (hydrogen atom),116.1